Conformers, calculated (gas phase, atoms numbered as in the SMILES, hydrogens last, ±0.004 eV):

CC#Cc1cccc(/C=C/OC(C)=O)c1

conformer	shape	relative energy (eV)
1	C7-C8-C9-C10 15°; C9-C10-O11-C12 -179°; C10-O11-C12-C13 -180°	0.000
2	C7-C8-C9-C10 -15°; C9-C10-O11-C12 178°; C10-O11-C12-C13 180°	0.000
3	C7-C8-C9-C10 162°; C9-C10-O11-C12 177°; C10-O11-C12-C13 -180°	0.003
4	C7-C8-C9-C10 155°; C9-C10-O11-C12 2°; C10-O11-C12-C13 -179°	0.153
5	C7-C8-C9-C10 25°; C9-C10-O11-C12 1°; C10-O11-C12-C13 179°	0.157

CC#Cc1cccc(/C=C\OC(C)=O)c1

conformer	shape	relative energy (eV)
1	C7-C8-C9-C10 179°; C9-C10-O11-C12 179°; C10-O11-C12-C13 -179°	0.000
2	C7-C8-C9-C10 -179°; C9-C10-O11-C12 178°; C10-O11-C12-C13 180°	0.000
3	C7-C8-C9-C10 -2°; C9-C10-O11-C12 -179°; C10-O11-C12-C13 -180°	0.005
4	C7-C8-C9-C10 -2°; C9-C10-O11-C12 -178°; C10-O11-C12-C13 -179°	0.005

C=CCN(C=O)CCc1ccccc1

conformer	shape	relative energy (eV)
1	C1-C2-C3-N4 -121°; C2-C3-N4-C5 -120°; C3-N4-C5-O6 -177°; C3-N4-C7-C8 98°; N4-C7-C8-C9 -57°	0.000
2	C1-C2-C3-N4 8°; C2-C3-N4-C5 -105°; C3-N4-C5-O6 -179°; C3-N4-C7-C8 102°; N4-C7-C8-C9 -57°	0.006
3	C1-C2-C3-N4 125°; C2-C3-N4-C5 128°; C3-N4-C5-O6 173°; C3-N4-C7-C8 122°; N4-C7-C8-C9 -55°	0.029
4	C1-C2-C3-N4 -120°; C2-C3-N4-C5 -117°; C3-N4-C5-O6 2°; C3-N4-C7-C8 76°; N4-C7-C8-C9 63°	0.044
5	C1-C2-C3-N4 -120°; C2-C3-N4-C5 -118°; C3-N4-C5-O6 -176°; C3-N4-C7-C8 90°; N4-C7-C8-C9 179°	0.063

NCc1cc(N)nc(-c2ccccc2)c1

conformer	shape	relative energy (eV)
1	H16-N1-C2-C3 68°; N1-C2-C3-C4 26°; C4-C5-N6-H21 163°; N7-C8-C9-C10 157°	0.000
2	H16-N1-C2-C3 58°; N1-C2-C3-C4 91°; C4-C5-N6-H21 28°; N7-C8-C9-C10 154°	0.013
3	H16-N1-C2-C3 175°; N1-C2-C3-C4 142°; C4-C5-N6-H21 30°; N7-C8-C9-C10 21°	0.016